# Bonds broken and formed (calculated, isolated molecules, 298.15 K, bond dissociation enthalpies in kJ/mol, ±2 kJ/mol)

CC(C)C1CCCCC1F + chloromethane, CCl → CC1CCCCC1F + CC(C)Cl
Broken: C-C in CC(C)C1CCCCC1F 361.5, C-Cl in chloromethane, CCl 349.7
Formed: C-C in CC1CCCCC1F 378.0, C-Cl in CC(C)Cl 356.8
ΔH = 711.2 - 734.8 = -23.6 kJ/mol

C#Cc1ccc2cccc([N+](=O)[O-])c2c1 + water, O → O=[N+]([O-])c1cccc2ccc(O)cc12 + acetylene, C#C
Broken: C-C in C#Cc1ccc2cccc([N+](=O)[O-])c2c1 583.9, O-H in water, O 496.4
Formed: C-O in O=[N+]([O-])c1cccc2ccc(O)cc12 472.7, C-H in acetylene, C#C 557.2
ΔH = 1080.3 - 1029.9 = 50.4 kJ/mol

CC(=O)c1cccc(NC(=O)CS)c1 + chlorine, ClCl → O=C(CS)Nc1cccc(C(=O)CCl)c1 + hydrogen chloride, Cl
Broken: C-H in CC(=O)c1cccc(NC(=O)CS)c1 404.0, Cl-Cl in chlorine, ClCl 242.0
Formed: C-Cl in O=C(CS)Nc1cccc(C(=O)CCl)c1 315.0, H-Cl in hydrogen chloride, Cl 431.1
ΔH = 646.0 - 746.1 = -100.1 kJ/mol

CC(C)c1cnccc1CN + hydrogen chloride, Cl → CC(C)c1cncc(Cl)c1CN + hydrogen, [H][H]
Broken: C-H in CC(C)c1cnccc1CN 470.9, Cl-H in hydrogen chloride, Cl 431.1
Formed: C-Cl in CC(C)c1cncc(Cl)c1CN 400.9, H-H in hydrogen, [H][H] 435.4
ΔH = 902.0 - 836.3 = 65.7 kJ/mol

CCCC#CCOC(C)=O + hydrogen peroxide, OO → CC(=O)OCC#CCC(C)O + water, O
Broken: C-H in CCCC#CCOC(C)=O 417.7, O-O in hydrogen peroxide, OO 209.5
Formed: C-O in CC(=O)OCC#CCC(C)O 413.0, H-O in water, O 496.4
ΔH = 627.2 - 909.4 = -282.2 kJ/mol